## Computed geometry (gas phase, Å, at the energy minimum)

16
C7H7NO
H -0.127 1.187 3.369
H 1.913 0.672 2.031
H 1.172 0.476 -2.397
H -0.699 -1.751 -1.533
O 1.681 -0.271 -0.548
H -1.100 -0.199 -2.272
N -1.476 0.673 1.912
C -0.461 -0.687 -1.540
C -0.571 -0.106 -0.156
C 1.027 -0.444 -1.831
C 0.715 0.068 0.336
C -1.637 0.209 0.664
H 1.522 -1.266 -2.338
H -2.659 0.092 0.326
C -0.224 0.815 2.356
C 0.925 0.532 1.621
SMILES: c1cc2c(cn1)CCO2

16
C7H7NS
C 1.191 1.439 -1.329
H 2.160 1.852 -1.598
H 1.046 -0.554 -2.185
C 1.199 -0.085 -1.214
C -1.688 -0.850 1.750
C -0.538 -1.635 -0.056
H 2.163 -0.422 -0.824
C -1.096 0.407 1.672
H -1.359 1.185 2.374
H -2.414 -1.052 2.526
H 0.445 1.775 -2.047
N -1.435 -1.858 0.911
H -0.340 -2.464 -0.725
C 0.121 -0.428 -0.224
C -0.176 0.613 0.655
S 0.721 2.078 0.316
SMILES: c1cc2c(cn1)CCS2